Heats of reaction (computed, isolated molecules, 298.15 K, ±3 kJ/mol)

| reaction | heat of reaction (kJ/mol) |
| --- | --- |
| NC(=O)N1CCC(C2CC2)C1 + [H][H] → CCCC1CCN(C(N)=O)C1 | -150 |
| NC(=O)N1CCC(C2CC2)C1 + ClCl → NC(=O)N1CCC(Cl)(C2CC2)C1 + Cl | -134 |
| NC(=O)N1CCC(CO)C1 → NC(=O)N1CCC(C=O)C1 + [H][H] | 72 |
| NC(=O)N1CCC(CO)C1 + ClCl → NC(=O)N1CC(Cl)C(CO)C1 + Cl | -126 |
| NC(=O)N1CCC(Cl)C1 + O → NC(=O)N1CCC(O)C1 + Cl | 19 |
| NC(=O)N1CCC(Cl)C1 → NC(=O)N1C=CCC1 + Cl | 53 |
| NC(=O)N1CCC(N)C1 + ClCl → NC(=O)N1CC(N)CC1Cl + Cl | -144 |
| NC(=O)N1CCC(N)C1 + O → N + NC1CCN(C(=O)O)C1 | -4 |
| NC(=O)N1CCC(S)C1 + O → N + O=C(O)N1CCC(S)C1 | -4 |
| NC(=O)N1CCC(S)C1 + ClCl → NC(=O)N1CCC(S)(Cl)C1 + Cl | -122 |
| NC(=O)N1CCCC1 + ClCl → NC(=O)N1CCC(Cl)C1 + Cl | -128 |
| NC(=O)N1CCCC1 + ClCl → NC(=O)N1CCCC1Cl + Cl | -148 |